Calculated isomers (isolated molecules, 298.15 K, ±0.008 eV)

C5H8ClN

isomer: enthalpy above the lowest of these (eV)
- Cl[N@@]1C[C@@H]1C1CC1: 0.000
- Cl[N@@]1C[C@H]1C1CC1: 0.095

C8H9NO3

- C=CO[C@@H](C#CC)/C=C/[N+](=O)[O-]: 0.000
- C=CO[C@@H](C#CC)/C=C\[N+](=O)[O-]: 0.100